Geometry and vibrations, calculated (gas phase, Å, at the energy minimum):

COC(=O)N1CCN(C)CC1, C7H14N2O2

Harmonic vibrations (cm^-1): 33, 97, 129, 162, 165, 186, 245, 274, 304, 322, 339, 373, 427, 498, 528, 574, 671, 783, 802, 823, 866, 952, 990, 1034, 1059, 1082, 1103, 1108, 1146, 1180, 1188, 1190, 1216, 1224, 1235, 1282, 1310, 1332, 1334, 1368, 1398, 1410, 1425, 1456, 1461, 1489, 1494, 1495, 1496, 1499, 1506, 1511, 1513, 1514, 1769, 2924, 2929, 2947, 3015, 3016, 3064, 3077, 3079, 3083, 3124, 3146, 3147, 3160, 3172
Zero-point energy: 137.6 kcal/mol
Entropy at 298.15 K (vibrations below 60 cm^-1 counted as 60): 430.1 J/(mol K)
Rotational constants (GHz): 2.930, 0.599, 0.521

25
C7H14N2O2
C 1.158 -1.351 -0.783
C -0.019 0.452 1.087
H -1.990 4.000 -1.046
H -0.765 -1.562 1.033
N -0.080 0.686 -0.345
H -3.202 3.527 0.177
H 2.037 -1.752 -1.289
O -0.780 1.978 -2.090
H 0.823 0.280 -2.158
H 0.648 -3.568 0.646
H 0.284 -1.197 2.418
H 1.953 0.636 -0.839
H 1.655 -3.080 2.025
H 0.271 -1.888 -1.160
C 0.150 -1.033 1.348
H 2.394 -3.322 0.438
H 0.833 0.990 1.515
H -0.931 0.815 1.547
H -3.169 2.734 -1.422
C 1.023 0.124 -1.103
C 1.509 -2.954 0.954
C -2.570 3.179 -0.632
O -1.708 2.202 -0.046
N 1.316 -1.549 0.650
C -0.840 1.651 -0.924

COC(=O)N1CCN(S(C)(=O)=O)CC1, C7H14N2O4S

Harmonic vibrations (cm^-1): 20, 59, 83, 88, 129, 136, 170, 201, 217, 232, 278, 286, 337, 345, 381, 431, 463, 467, 478, 525, 540, 574, 632, 705, 782, 793, 821, 865, 939, 962, 975, 982, 996, 1041, 1083, 1084, 1122, 1176, 1190, 1195, 1201, 1224, 1237, 1264, 1288, 1324, 1349, 1355, 1365, 1392, 1409, 1409, 1416, 1458, 1463, 1470, 1483, 1485, 1496, 1496, 1506, 1511, 1518, 1769, 2977, 2983, 3059, 3060, 3061, 3067, 3136, 3138, 3151, 3157, 3166, 3167, 3170, 3176
Zero-point energy: 144.6 kcal/mol
Entropy at 298.15 K (vibrations below 60 cm^-1 counted as 60): 497.8 J/(mol K)
Rotational constants (GHz): 1.532, 0.310, 0.295

28
C7H14N2O4S
O 3.117 0.122 0.228
C 2.230 0.679 -0.383
C -2.645 -2.337 0.402
C 0.768 0.758 1.538
N 1.077 1.144 0.173
H -0.520 2.428 -0.136
N -1.426 0.066 0.774
H 0.194 -1.262 1.103
C -0.257 -0.364 1.546
H -1.829 -2.832 0.921
H 0.359 1.624 2.059
O 2.289 0.938 -1.706
H 4.356 1.050 -1.868
H 0.219 1.788 -1.614
H 1.687 0.441 2.021
O -3.836 -0.048 0.274
H -0.713 -0.434 -1.158
S -2.841 -0.707 1.057
H -3.578 -2.864 0.585
H -2.036 0.758 -1.090
O -2.970 -0.830 2.472
H 3.417 0.788 -3.364
H -2.455 -2.273 -0.666
C -0.085 1.543 -0.603
H -0.578 -0.585 2.560
C 3.516 0.526 -2.316
C -1.119 0.427 -0.610
H 3.660 -0.544 -2.198

CON1CCN(Br)CC1, C5H11BrN2O

Harmonic vibrations (cm^-1): 16, 75, 191, 204, 228, 239, 270, 359, 384, 414, 495, 504, 532, 702, 824, 864, 894, 951, 970, 1051, 1080, 1092, 1098, 1138, 1157, 1184, 1210, 1223, 1229, 1300, 1305, 1312, 1353, 1373, 1392, 1404, 1466, 1488, 1492, 1497, 1506, 1514, 1517, 2999, 3000, 3009, 3011, 3022, 3092, 3101, 3103, 3114, 3116, 3138
Zero-point energy: 106.1 kcal/mol
Entropy at 298.15 K (vibrations below 60 cm^-1 counted as 60): 405.5 J/(mol K)
Rotational constants (GHz): 4.234, 0.453, 0.428

20
C5H11BrN2O
Br -1.171 1.104 -3.582
H 1.681 -0.681 -0.710
H -1.735 1.217 -0.721
H -1.245 -1.004 -1.565
N 0.097 -0.208 0.604
C 0.639 -0.962 -0.519
H 1.191 1.536 0.133
H 0.978 -1.140 3.573
C -0.694 1.502 -0.915
C -0.211 -0.689 -1.748
H 0.181 -1.237 -2.601
H -0.657 2.562 -1.157
H -0.237 1.762 1.167
H -0.169 -1.954 2.479
C 0.263 -0.995 2.767
H 0.599 -2.022 -0.273
H -0.534 -0.327 3.096
N -0.130 0.746 -2.037
C 0.157 1.218 0.310
O 0.996 -0.426 1.699